Distorted molecules, calculated positions (Å) and forces (eV/Å, ±0.009). Atoms in the order of the SMILES, hydrogens last

# O=C(CCC(=O)[N+](=O)[O-])[C@@H]1CO1

Energy above the relaxed shape: 1.109 eV

atom,x (Å),y (Å),z (Å),Fx (eV/Å),Fy (eV/Å),Fz (eV/Å)
O1,-0.364,-0.010,1.845,1.438,-2.083,4.283
C2,-0.735,0.508,0.882,-0.866,2.118,-5.036
C3,0.259,0.908,-0.248,-1.531,0.502,-1.121
C4,1.618,0.311,-0.033,-0.239,1.041,-2.666
C5,1.458,-1.104,-0.282,-2.245,-4.885,0.202
O6,0.490,-1.800,-0.631,3.627,2.790,0.979
N7,2.801,-1.891,0.157,-2.325,-3.534,-1.442
O8,3.730,-1.196,0.391,1.848,1.111,0.678
O9,2.779,-3.156,0.126,-0.076,2.740,0.196
C10,-2.184,0.770,0.623,-0.862,1.598,1.025
C11,-2.845,0.312,-0.581,1.116,0.329,1.007
O12,-2.531,1.645,-0.511,0.721,1.087,0.775
H13,-0.177,0.715,-1.278,0.496,-0.239,1.278
H14,0.341,1.977,-0.285,-0.065,0.746,0.377
H15,1.964,0.533,0.944,0.672,-0.077,0.717
H16,2.348,0.675,-0.843,-0.839,-0.263,1.403
H17,-2.836,1.004,1.503,0.891,-0.498,-0.730
H18,-3.818,0.069,-0.469,-3.035,-0.805,-0.007
H19,-2.267,-0.211,-1.234,1.273,-1.681,-1.917

Bond to hydrogen, length, relaxed length, force on H away from its neighbour:
C3–H13 1.135 1.089 -1.310
C3–H14 1.073 1.092 0.725
C4–H15 1.060 1.088 0.864
C4–H16 1.150 1.090 -1.605
C10–H17 1.120 1.083 -1.196
C11–H18 1.009 1.081 3.119
C11–H19 1.017 1.083 2.819

# CO[C@@](O)(CC=O)Oc1ccccc1

Energy above the relaxed shape: 0.392 eV

atom,x (Å),y (Å),z (Å),Fx (eV/Å),Fy (eV/Å),Fz (eV/Å)
C1,0.623,2.778,-1.341,0.010,-0.031,-0.021
O2,-0.318,2.187,-0.445,0.004,0.023,0.016
C3,0.251,1.477,0.588,-0.021,0.037,-0.029
O4,1.109,2.300,1.287,-0.013,0.001,-0.022
C5,-0.896,0.968,1.450,0.011,0.025,0.037
C6,-0.448,0.241,2.687,-0.029,-0.004,-0.021
O7,0.667,0.297,3.154,0.033,0.001,0.013
O8,1.066,0.401,0.122,-0.177,0.022,-0.233
C9,0.457,-0.723,-0.389,1.498,-1.049,1.802
C10,-0.432,-0.772,-1.392,-1.799,6.167,-2.599
C11,-0.997,-1.865,-1.918,-0.445,-2.461,-0.281
C12,-0.614,-3.089,-1.382,-0.143,-0.471,-0.114
C13,0.314,-3.124,-0.346,0.019,-0.003,0.014
C14,0.847,-1.942,0.157,0.243,-0.089,0.294
H15,1.252,3.495,-0.823,0.002,0.014,0.014
H16,0.031,3.280,-2.099,-0.007,-0.002,-0.002
H17,1.246,2.012,-1.803,-0.012,0.011,0.008
H18,1.451,1.769,2.019,0.014,-0.021,0.021
H19,-1.488,1.830,1.763,0.006,-0.013,-0.006
H20,-1.556,0.321,0.874,-0.022,-0.020,-0.029
H21,-1.224,-0.359,3.189,-0.003,0.000,0.004
H22,-0.755,0.275,-1.850,0.714,-2.251,1.002
H23,-1.713,-1.831,-2.728,0.075,0.182,0.068
H24,-1.030,-4.008,-1.771,0.028,-0.026,0.042
H25,0.622,-4.070,0.076,-0.008,0.013,-0.007
H26,1.566,-1.944,0.963,0.023,-0.058,0.031

Bond to hydrogen, length, relaxed length, force on H away from its neighbour:
C1–H15 1.085 1.085 0.017
C1–H16 1.085 1.085 0.004
C1–H17 1.090 1.090 -0.018
O4–H18 0.967 0.967 0.032
C5–H19 1.092 1.092 -0.015
C5–H20 1.089 1.089 0.041
C6–H21 1.102 1.102 0.004
C10–H22 1.188 1.079 -2.565
C11–H23 1.082 1.082 -0.095
C12–H24 1.081 1.081 -0.004
C13–H25 1.081 1.081 -0.016
C14–H26 1.080 1.080 0.039

# CC#C[C@@H](N)CN(C)C

Energy above the relaxed shape: 2.138 eV

atom,x (Å),y (Å),z (Å),Fx (eV/Å),Fy (eV/Å),Fz (eV/Å)
C1,-3.470,1.789,1.953,-1.718,-1.916,4.143
C2,-2.361,0.978,1.646,6.698,-3.661,-2.888
C3,-1.316,0.330,1.268,-5.667,3.783,1.680
C4,-0.156,-0.389,0.769,2.217,3.874,1.522
N5,-0.386,-1.724,0.860,-1.618,-4.500,3.485
C6,0.175,-0.004,-0.672,3.650,0.900,1.885
N7,1.475,-0.765,-1.087,-3.093,1.731,-1.148
C8,1.407,-0.722,-2.596,4.943,-1.809,3.620
C9,2.651,-0.039,-0.601,-4.251,-0.792,3.250
H10,-4.293,1.076,2.309,0.853,0.868,-0.257
H11,-3.937,2.306,1.210,-0.637,1.616,-2.312
H12,-3.269,2.416,2.839,-0.087,0.019,-0.554
H13,0.716,0.009,1.470,-1.130,-0.633,-1.278
H14,-0.520,-2.053,1.900,0.007,1.098,-2.644
H15,0.370,-2.285,0.569,1.134,-0.388,-0.847
H16,0.323,1.128,-0.749,-0.219,-1.389,-0.023
H17,-0.622,-0.327,-1.233,-1.670,-0.721,-1.679
H18,2.345,-1.277,-2.842,-0.812,0.440,-0.611
H19,0.603,-1.198,-2.936,-3.164,-2.071,-1.183
H20,1.448,0.224,-2.966,0.193,2.985,-1.072
H21,3.434,-0.554,-0.899,3.978,-2.167,-1.601
H22,2.678,0.959,-0.899,0.105,1.894,-0.328
H23,2.603,-0.196,0.521,0.288,0.841,-1.160

Bond to hydrogen, length, relaxed length, force on H away from its neighbour:
C1–H10 1.146 1.088 -1.233
C1–H11 1.019 1.088 2.799
C1–H12 1.104 1.089 -0.450
C4–H13 1.188 1.096 -1.796
N5–H14 1.099 1.010 -2.832
N5–H15 0.985 1.013 1.341
C6–H16 1.144 1.100 -1.401
C6–H17 1.027 1.089 2.440
C8–H18 1.117 1.089 -0.766
C8–H19 0.994 1.088 3.954
C8–H20 1.017 1.100 3.176
C9–H21 0.983 1.088 4.787
C9–H22 1.042 1.101 1.911
C9–H23 1.134 1.089 -1.276